Distorted molecules: computed positions (Å), displacements from the relaxed shape (Å), forces (eV/Å, ±0.009) and work on the way back, half of force times distance (eV); atoms in the order of the SMILES, hydrogens last

## N#CCCCBr

12
positions, displacements, forces, work
N -0.816 2.489 -1.072 0.009 0.025 0.015 2.850 -3.351 0.875 0.022
C -0.044 1.590 -0.872 0.031 -0.009 0.054 -3.356 4.360 -1.069 0.101
C 0.839 0.461 -0.729 0.018 -0.004 -0.025 0.030 -0.026 0.738 0.009
C -0.037 -0.726 -0.251 -0.081 0.054 0.023 5.351 -2.419 -0.672 0.290
C -0.646 -0.620 1.048 0.083 -0.023 0.035 -4.690 1.788 0.998 0.198
Br 0.511 -0.259 2.520 0.049 0.023 -0.002 0.366 -0.195 0.169 -0.007
H 1.605 0.739 0.052 0.060 -0.002 -0.009 -0.503 -0.539 -1.085 0.010
H 1.243 0.293 -1.747 -0.124 0.023 -0.122 0.219 -0.209 0.844 0.067
H 0.733 -1.630 -0.112 -0.010 -0.020 0.059 -1.382 1.624 -0.660 0.029
H -0.659 -1.022 -1.050 0.012 0.022 0.006 -1.181 -0.210 -0.531 0.011
H -1.292 -1.525 1.238 0.000 -0.037 -0.033 0.953 0.951 0.170 0.020
H -1.392 0.300 1.035 0.001 0.039 0.060 1.342 -1.775 0.223 0.027

Sum of the work: 0.777 eV. Energy above the relaxed shape: 0.817 eV

## O=[N+]([O-])c1ccc(-c2ccc(Br)s2)cc1

21
positions, displacements, forces, work
O -2.522 4.043 -1.218 -0.058 0.047 -0.048 0.642 -2.315 3.107 0.148
N -2.441 3.307 -0.161 0.040 0.011 0.008 -2.700 1.986 0.007 0.043
O -3.188 3.518 0.893 -0.002 0.023 0.083 2.641 -0.631 -3.392 0.151
C -1.546 2.080 -0.151 0.045 -0.052 -0.013 -2.233 3.040 -0.719 0.125
C -0.774 1.851 -1.258 0.014 -0.019 -0.023 1.846 -3.704 2.805 -0.016
C 0.118 0.724 -1.175 0.068 -0.043 0.022 -2.114 2.575 0.052 0.127
C 0.167 -0.072 -0.032 0.073 -0.002 0.044 -2.038 1.014 0.363 0.067
C 0.941 -1.246 -0.009 -0.040 -0.012 0.025 1.725 -0.009 -2.603 0.067
C 1.140 -2.177 0.899 -0.006 -0.031 -0.081 -1.752 -0.371 5.284 0.203
C 2.107 -3.159 0.697 0.010 -0.002 0.011 -0.254 0.081 -1.291 0.008
C 2.591 -2.990 -0.585 -0.046 0.001 -0.030 -0.461 0.073 1.574 0.013
Br 3.811 -4.084 -1.324 -0.111 -0.017 0.047 1.216 -0.945 -0.983 0.083
S 1.963 -1.621 -1.375 -0.044 0.003 -0.004 0.026 0.107 -0.304 0.000
C -0.720 0.215 1.023 0.014 -0.013 0.008 -1.970 1.251 0.796 0.019
C -1.687 1.324 0.948 -0.109 -0.001 -0.042 3.183 -3.312 1.975 0.213
H -0.822 2.455 -2.062 0.005 -0.065 0.033 -0.078 1.838 -2.480 0.101
H 0.683 0.589 -2.054 0.004 0.030 -0.003 0.854 -0.621 -0.624 0.007
H 0.573 -2.058 1.890 -0.036 0.043 -0.024 0.964 -0.503 -1.445 0.011
H 2.314 -3.951 1.399 -0.054 0.011 0.049 0.241 -0.028 -0.235 0.012
H -0.774 -0.396 1.958 -0.051 0.005 0.066 0.271 0.482 -1.108 0.042
H -2.262 1.571 1.844 -0.044 0.007 0.020 -0.010 -0.007 -0.779 0.008

Sum of the work: 1.431 eV. Energy above the relaxed shape: 1.468 eV